Computed bond strengths (isolated molecules, 298.15 K, some bonds left out, ±2 kJ/mol)

**COP(=O)(OC)C1CCCO1**

bond: radicals formed | bond dissociation enthalpy (kJ/mol)
O-P: methoxy radical, C[O] + CO[P](=O)C1CCCO1 | 459
C-H: [CH2]OP(=O)(OC)C1CCCO1 + hydrogen atom, [H] | 418
C-H: COP(=O)(OC)C1C[CH]CO1 + hydrogen atom, [H] | 414
C-H: COP(=O)(OC)C1[CH]CCO1 + hydrogen atom, [H] | 409
C-H: COP(=O)(OC)C1CC[CH]O1 + hydrogen atom, [H] | 396
C-O: methyl radical, [CH3] + COP([O])(=O)C1CCCO1 | 384
C-H: COP(=O)(OC)[C]1CCCO1 + hydrogen atom, [H] | 376
C-P: CO[P](=O)OC + [CH]1CCCO1 | 352

**C=CN(C)CC(=O)OC**

C-H: [CH]=CN(C)CC(=O)OC + hydrogen atom, [H] | 470
C-H: C=[C]N(C)CC(=O)OC + hydrogen atom, [H] | 447
C-H: [CH2]OC(=O)CN(C)C=C + hydrogen atom, [H] | 417
C-O: C=CN(C)C[C]=O + methoxy radical, C[O] | 413
C-N: vinyl radical, [CH]=C + C[N]CC(=O)OC | 407
C-H: [CH2]N(C=C)CC(=O)OC + hydrogen atom, [H] | 388
C-C: [CH2]N(C)C=C + CO[C]=O | 345
C-H: C=CN(C)[CH]C(=O)OC + hydrogen atom, [H] | 338
C-N: C=C[N]CC(=O)OC + methyl radical, [CH3] | 295
C-N: C=C[N]C + [CH2]C(=O)OC | 271

**O=C1CCC(Cc2ccccc2)CC1C1CC1**

C-H: O=C1CCC(Cc2cc[c]cc2)CC1C1CC1 + hydrogen atom, [H] | 472
C-H: O=C1CCC(Cc2c[c]ccc2)CC1C1CC1 + hydrogen atom, [H] | 471
C-H: O=C1CCC(Cc2[c]cccc2)CC1C1CC1 + hydrogen atom, [H] | 470
C-H: O=C1CCC(Cc2ccccc2)CC1C1[CH]C1 + hydrogen atom, [H] | 455
C-H: O=C1CCC(Cc2ccccc2)CC1[C]1CC1 + hydrogen atom, [H] | 445
C-C: [CH2]C1CCC(=O)C(C2CC2)C1 + phenyl radical, [c]1ccccc1 | 435
C-H: O=C1CCC(Cc2ccccc2)[CH]C1C1CC1 + hydrogen atom, [H] | 416
C-H: O=C1C[CH]C(Cc2ccccc2)CC1C1CC1 + hydrogen atom, [H] | 414
C-H: O=C1CC[C](Cc2ccccc2)CC1C1CC1 + hydrogen atom, [H] | 409
C-H: O=C1[CH]CC(Cc2ccccc2)CC1C1CC1 + hydrogen atom, [H] | 386
C-C: O=C1[CH]CC(Cc2ccccc2)CC1 + [CH]1CC1 | 376
C-H: O=C1CCC([CH]c2ccccc2)CC1C1CC1 + hydrogen atom, [H] | 374
C-H: O=C1CCC(Cc2ccccc2)C[C]1C1CC1 + hydrogen atom, [H] | 357
C-C: O=C1CC[CH]CC1C1CC1 + benzyl radical, [CH2]c1ccccc1 | 325

**CC(=O)NCN(C)C(=O)CN**

N-H: CC(=O)[N]CN(C)C(=O)CN + hydrogen atom, [H] | 460
N-H: CC(=O)NCN(C)C(=O)C[NH] + hydrogen atom, [H] | 418
C-N: acetyl radical, C[C]=O + CN(C[NH])C(=O)CN | 414
C-H: [CH2]C(=O)NCN(C)C(=O)CN + hydrogen atom, [H] | 411
C-H: [CH2]N(CNC(C)=O)C(=O)CN + hydrogen atom, [H] | 389
C-H: CC(=O)N[CH]N(C)C(=O)CN + hydrogen atom, [H] | 389
C-N: C[N]CNC(C)=O + NC[C]=O | 388
C-N: CC(=O)NC[N]C(=O)CN + methyl radical, [CH3] | 385
C-N: CC([NH])=O + [CH2]N(C)C(=O)CN | 384
C-C: methyl radical, [CH3] + CN(CN[C]=O)C(=O)CN | 373
C-N: [CH2]NC(C)=O + C[N]C(=O)CN | 366
C-N: [CH2]C(=O)N(C)CNC(C)=O + amino radical, [NH2] | 345
C-H: CC(=O)NCN(C)C(=O)[CH]N + hydrogen atom, [H] | 336
C-C: CC(=O)NCN(C)[C]=O + [CH2]N | 335